Electron affinities of radicals, calculated (gas phase, 298.15 K, ±0.02 eV)

radical              anion                 electron affinity (eV)
[C]#CCS(=O)(=O)NCO   [C-]#CCS(=O)(=O)NCO   3.840
C#C[CH]S(=O)(=O)NCO  C#C[CH-]S(=O)(=O)NCO  2.602
C#CCS(=O)(=O)[N]CO   C#CCS(=O)(=O)[N-]CO   3.541
C#CCS(=O)(=O)NC[O]   C#CCS(=O)(=O)NC[O-]   3.096
[C]#CCS(=O)(=O)NCS   [C-]#CCS(=O)(=O)NCS   4.070
C#C[CH]S(=O)(=O)NCS  C#C[CH-]S(=O)(=O)NCS  2.554
C#CCS(=O)(=O)[N]CS   C#CCS(=O)(=O)[N-]CS   3.448
C#CCS(=O)(=O)NC[S]   C#CCS(=O)(=O)NC[S-]   2.992
C=CC[N]S(=O)(=O)CS   C=CC[N-]S(=O)(=O)CS   3.268
C=CCNS(=O)(=O)[CH]S  C=CCNS(=O)(=O)[CH-]S  2.271
C=CCNS(=O)(=O)C[S]   C=CCNS(=O)(=O)C[S-]   3.093
C=CC[N]S(C)(=O)=O    C=CC[N-]S(C)(=O)=O    2.985
[CH2]S(=O)(=O)NCC=C  C=CCNS([CH2-])(=O)=O  2.240
C=C[CH]S(=O)(=O)NCF  C=C[CH-]S(=O)(=O)NCF  2.137
C=CCS(=O)(=O)[N]CF   C=CCS(=O)(=O)[N-]CF   3.570
C=C[CH]S(=O)(=O)NCN  C=C[CH-]S(=O)(=O)NCN  2.100
C=CCS(=O)(=O)[N]CN   C=CCS(=O)(=O)[N-]CN   3.162